## Conformers (computed, isolated molecules, atoms numbered as in the SMILES, hydrogens last, machine-learned potential, ±0.4 kJ/mol)

### O=C(COC(F)(F)F)O/N=C/CF

conformer	shape	energy above the lowest (kJ/mol)
1	O1-C2-C3-O4 -1°; C2-C3-O4-C5 97°; C3-O4-C5-F6 -53°; O1-C2-O9-N10 -180°; C2-O9-N10-C11 -180°	0.00
2	O1-C2-C3-O4 0°; C2-C3-O4-C5 180°; C3-O4-C5-F6 -180°; O1-C2-O9-N10 -179°; C2-O9-N10-C11 -178°	0.42
3	O1-C2-C3-O4 167°; C2-C3-O4-C5 -90°; C3-O4-C5-F6 52°; O1-C2-O9-N10 -1°; C2-O9-N10-C11 -179°	0.77
4	O1-C2-C3-O4 -7°; C2-C3-O4-C5 -93°; C3-O4-C5-F6 172°; O1-C2-O9-N10 -3°; C2-O9-N10-C11 177°	0.83
5	O1-C2-C3-O4 2°; C2-C3-O4-C5 180°; C3-O4-C5-F6 -60°; O1-C2-O9-N10 2°; C2-O9-N10-C11 -178°	1.73

### O=C(COC(F)(F)F)O/N=C\CF

conformer	shape	energy above the lowest (kJ/mol)
1	O1-C2-C3-O4 0°; C2-C3-O4-C5 -97°; C3-O4-C5-F6 -67°; O1-C2-O9-N10 -178°; C2-O9-N10-C11 -178°	0.00
2	O1-C2-C3-O4 -170°; C2-C3-O4-C5 90°; C3-O4-C5-F6 -54°; O1-C2-O9-N10 -1°; C2-O9-N10-C11 169°	2.02
3	O1-C2-C3-O4 168°; C2-C3-O4-C5 -91°; C3-O4-C5-F6 173°; O1-C2-O9-N10 -2°; C2-O9-N10-C11 -177°	2.20
4	O1-C2-C3-O4 -176°; C2-C3-O4-C5 180°; C3-O4-C5-F6 179°; O1-C2-O9-N10 0°; C2-O9-N10-C11 179°	3.79

### O=C(COC(F)(F)F)O/N=C/[N+](=O)[O-]

conformer	shape	energy above the lowest (kJ/mol)
1	O1-C2-C3-O4 1°; C2-C3-O4-C5 -97°; C3-O4-C5-F6 -67°; O1-C2-O9-N10 -179°; C2-O9-N10-C11 -178°	0.00
2	O1-C2-C3-O4 -162°; C2-C3-O4-C5 87°; C3-O4-C5-F6 67°; O1-C2-O9-N10 3°; C2-O9-N10-C11 -180°	2.84
3	O1-C2-C3-O4 5°; C2-C3-O4-C5 94°; C3-O4-C5-F6 -174°; O1-C2-O9-N10 2°; C2-O9-N10-C11 -179°	3.61
4	O1-C2-C3-O4 0°; C2-C3-O4-C5 179°; C3-O4-C5-F6 60°; O1-C2-O9-N10 0°; C2-O9-N10-C11 180°	4.61
5	O1-C2-C3-O4 -172°; C2-C3-O4-C5 -180°; C3-O4-C5-F6 -180°; O1-C2-O9-N10 0°; C2-O9-N10-C11 179°	4.74